Conformers (calculated, gas phase, atoms numbered as in the SMILES, hydrogens last, ±0.1 kcal/mol)

C=C[C@@H](N/C=C\c1ccc(F)cc1)P(C)C:

conformer  shape                                                                                        energy above the lowest (kcal/mol)
1          C1-C2-C3-N4 137°; C2-C3-N4-C5 -66°; C3-N4-C5-C6 -154°; C5-C6-C7-C8 149°; C2-C3-P14-C15 64°   0.00
2          C1-C2-C3-N4 124°; C2-C3-N4-C5 -65°; C3-N4-C5-C6 156°; C5-C6-C7-C8 32°; C2-C3-P14-C15 164°    0.33
3          C1-C2-C3-N4 136°; C2-C3-N4-C5 -168°; C3-N4-C5-C6 154°; C5-C6-C7-C8 -149°; C2-C3-P14-C15 61°  1.07
4          C1-C2-C3-N4 136°; C2-C3-N4-C5 -65°; C3-N4-C5-C6 -154°; C5-C6-C7-C8 148°; C2-C3-P14-C15 -67°  1.49
5          C1-C2-C3-N4 122°; C2-C3-N4-C5 -69°; C3-N4-C5-C6 152°; C5-C6-C7-C8 35°; C2-C3-P14-C15 -180°   1.87

CCC(C)(C)[C@@H]1CC[C@@H](F)[C@](CN)(C(C)=O)CC1:

conformer  shape                                                                                              energy above the lowest (kcal/mol)
1          C1-C2-C3-C4 -62°; C2-C3-C6-C7 175°; C9-C11-C12-N13 -59°; C11-C12-N13-H38 76°; C9-C11-C14-C15 168°  0.00
2          C1-C2-C3-C4 64°; C2-C3-C6-C7 74°; C9-C11-C12-N13 -78°; C11-C12-N13-H38 -173°; C9-C11-C14-C15 164°  0.98
3          C1-C2-C3-C4 -70°; C2-C3-C6-C7 -175°; C9-C11-C12-N13 56°; C11-C12-N13-H38 -83°; C9-C11-C14-C15 55°  1.78
4          C1-C2-C3-C4 71°; C2-C3-C6-C7 -45°; C9-C11-C12-N13 179°; C11-C12-N13-H38 62°; C9-C11-C14-C15 61°    2.99
5          C1-C2-C3-C4 -52°; C2-C3-C6-C7 50°; C9-C11-C12-N13 -49°; C11-C12-N13-H38 85°; C9-C11-C14-C15 24°    3.39

CCC(C)(C)[C@@H]1CC[C@H](F)[C@@](CN)(C(C)=O)CC1:

conformer  shape                                                                                                                                 energy above the lowest (kcal/mol)
1          C1-C2-C3-C4 65°; C2-C3-C6-C7 -50°; C9-C11-C12-N13 58°; C11-C12-N13-H38 -76°; C9-C11-C14-C15 -164°                                     0.00
2          C1-C2-C3-C4 173°; C2-C3-C6-C7 178°; C9-C11-C12-N13 -175°; C11-C12-N13-H38 -76°; C9-C11-C14-C15 59°; hydrogen bond N13-H···O16 2.25 Å  1.95
3          C1-C2-C3-C4 -62°; C2-C3-C6-C7 177°; C9-C11-C12-N13 -174°; C11-C12-N13-H38 -78°; C9-C11-C14-C15 68°                                    2.42
4          C1-C2-C3-C4 64°; C2-C3-C6-C7 -49°; C9-C11-C12-N13 57°; C11-C12-N13-H38 -158°; C9-C11-C14-C15 -173°                                    2.76
5          C1-C2-C3-C4 69°; C2-C3-C6-C7 -160°; C9-C11-C12-N13 51°; C11-C12-N13-H38 159°; C9-C11-C14-C15 -20°                                     2.84

CO[C@@H](C[C@@H]1CNC[C@@H](/C=N/O)C1)[C@H]1CCCS[C@@H]1S:

conformer  shape                                                                                             energy above the lowest (kcal/mol)
1          C1-O2-C3-C4 82°; O2-C3-C4-C5 -158°; C3-C4-C5-C6 -163°; C8-C9-C10-N11 -116°; C10-N11-O12-H35 180°  0.00
2          C1-O2-C3-C4 76°; O2-C3-C4-C5 70°; C3-C4-C5-C6 -72°; C8-C9-C10-N11 3°; C10-N11-O12-H35 -180°       2.91
3          C1-O2-C3-C4 126°; O2-C3-C4-C5 -69°; C3-C4-C5-C6 73°; C8-C9-C10-N11 -132°; C10-N11-O12-H35 -179°   3.17
4          C1-O2-C3-C4 -69°; O2-C3-C4-C5 -58°; C3-C4-C5-C6 -154°; C8-C9-C10-N11 120°; C10-N11-O12-H35 180°   3.86
5          C1-O2-C3-C4 71°; O2-C3-C4-C5 70°; C3-C4-C5-C6 -66°; C8-C9-C10-N11 -119°; C10-N11-O12-H35 180°     4.39

CO[C@@H](C[C@@H]1CNC[C@@H](/C=N/O)C1)[C@H]1CCCS[C@H]1S:

conformer  shape                                                                                                                                                                            energy above the lowest (kcal/mol)
1          C1-O2-C3-C4 113°; O2-C3-C4-C5 -59°; C3-C4-C5-C6 -70°; C8-C9-C10-N11 126°; C10-N11-O12-H35 -179°; C4 on C5 equatorial; C10 on C9 axial; C3 on C14 equatorial; S20 on C19 axial    0.00
2          C1-O2-C3-C4 99°; O2-C3-C4-C5 -11°; C3-C4-C5-C6 -161°; C8-C9-C10-N11 -1°; C10-N11-O12-H35 178°; C4 on C5 equatorial; C10 on C9 axial; C3 on C14 equatorial; S20 on C19 axial      1.68
3          C1-O2-C3-C4 159°; O2-C3-C4-C5 -87°; C3-C4-C5-C6 -179°; C8-C9-C10-N11 -122°; C10-N11-O12-H35 -179°; C4 on C5 equatorial; C10 on C9 axial; C3 on C14 equatorial; S20 on C19 axial  2.83
4          C1-O2-C3-C4 74°; O2-C3-C4-C5 -119°; C3-C4-C5-C6 66°; C8-C9-C10-N11 128°; C10-N11-O12-H35 -180°; C4 on C5 equatorial; C10 on C9 axial; C3 on C14 equatorial; S20 on C19 axial     4.75
5          C1-O2-C3-C4 162°; O2-C3-C4-C5 -69°; C3-C4-C5-C6 -61°; C8-C9-C10-N11 0°; C10-N11-O12-H35 -180°                                                                                    5.63

CO[C@@H](C[C@@H]1CNC[C@H](/C=N/O)C1)[C@@H]1CCCS[C@@H]1S:

conformer  shape                                                                                                                                                                               energy above the lowest (kcal/mol)
1          C1-O2-C3-C4 83°; O2-C3-C4-C5 73°; C3-C4-C5-C6 -64°; C8-C9-C10-N11 118°; C10-N11-O12-H35 180°; C4 on C5 equatorial; C10 on C9 equatorial; C3 on C14 equatorial; S20 on C19 axial     0.00
2          C1-O2-C3-C4 105°; O2-C3-C4-C5 -58°; C3-C4-C5-C6 -67°; C8-C9-C10-N11 119°; C10-N11-O12-H35 -180°; C4 on C5 equatorial; C10 on C9 equatorial; C3 on C14 equatorial; S20 on C19 axial  1.45
3          C1-O2-C3-C4 88°; O2-C3-C4-C5 -163°; C3-C4-C5-C6 170°; C8-C9-C10-N11 -1°; C10-N11-O12-H35 -180°; C4 on C5 equatorial; C10 on C9 equatorial; C3 on C14 equatorial; S20 on C19 axial   2.43
4          C1-O2-C3-C4 76°; O2-C3-C4-C5 33°; C3-C4-C5-C6 -175°; C8-C9-C10-N11 118°; C10-N11-O12-H35 -179°; C4 on C5 equatorial; C10 on C9 equatorial; C3 on C14 equatorial; S20 on C19 axial   2.58
5          C1-O2-C3-C4 -63°; O2-C3-C4-C5 -60°; C3-C4-C5-C6 79°; C8-C9-C10-N11 119°; C10-N11-O12-H35 -180°; C4 on C5 equatorial; C10 on C9 equatorial; C3 on C14 equatorial; S20 on C19 axial   3.31